Computed bond dissociation enthalpy by substituent (gas phase, 298.15 K, from a machine-learned potential, ±2 kJ/mol)

substituent	molecule	product	bond dissociation enthalpy (kJ/mol)
methoxy	COc1ccccc1C	COc1c[c]ccc1C + [H]	471
cyclopropyl	Cc1ccccc1C1CC1	Cc1cc[c]cc1C1CC1 + [H]	471
ethyl	CCc1ccccc1C	CCc1c[c]ccc1C + [H]	471
mercapto	Cc1ccccc1S	Cc1cc[c]cc1S + [H]	473
carbamoyl	Cc1ccccc1C(N)=O	Cc1cc[c]cc1C(N)=O + [H]	473

substituent	molecule	product	bond dissociation enthalpy (kJ/mol)
tert-butyl	CC(C)(C)c1cccc2cc(N)[nH]c12	CC(C)(C)c1cccc2[c]c(N)[nH]c12 + [H]	503
carbamoyl	NC(=O)c1cccc2cc(N)[nH]c12	NC(=O)c1cccc2[c]c(N)[nH]c12 + [H]	505
methoxycarbonyl	COC(=O)c1cccc2cc(N)[nH]c12	COC(=O)c1cccc2[c]c(N)[nH]c12 + [H]	505
formyl	Nc1cc2cccc(C=O)c2[nH]1	Nc1[c]c2cccc(C=O)c2[nH]1 + [H]	505
cyano	N#Cc1cccc2cc(N)[nH]c12	N#Cc1cccc2[c]c(N)[nH]c12 + [H]	505

substituent	molecule	product	bond dissociation enthalpy (kJ/mol)
acetamido	CC(=O)NCC(OC(C)=O)C(C)(C)C	CC(=O)N[CH]C(OC(C)=O)C(C)(C)C + [H]	378
formyl	CC(=O)OC(CC=O)C(C)(C)C	CC(=O)OC([CH]C=O)C(C)(C)C + [H]	383
acetyl	CC(=O)CC(OC(C)=O)C(C)(C)C	CC(=O)[CH]C(OC(C)=O)C(C)(C)C + [H]	396
cyclobutyl	CC(=O)OC(CC1CCC1)C(C)(C)C	CC(=O)OC([CH]C1CCC1)C(C)(C)C + [H]	412
H	CC(=O)OC(C)C(C)(C)C	[CH2]C(OC(C)=O)C(C)(C)C + [H]	429